**Vibrations (calculated, gas phase, harmonic)**

CCOCC(C)(C)[C@H]1C[C@]2(C=O)CCCC[C@H]12, C15H26O2:

Vibrational wavenumbers, cm⁻¹: 25, 50, 64, 76, 88, 122, 129, 154, 170, 200, 230, 247, 255, 261, 265, 280, 295, 320, 332, 344, 364, 394, 429, 457, 477, 491, 528, 567, 610, 656, 746, 781, 812, 824, 840, 867, 901, 912, 928, 935, 947, 957, 966, 988, 993, 1014, 1022, 1053, 1062, 1069, 1074, 1085, 1115, 1120, 1140, 1165, 1171, 1181, 1190, 1204, 1213, 1243, 1244, 1253, 1270, 1275, 1295, 1304, 1305, 1333, 1336, 1351, 1374, 1380, 1383, 1388, 1390, 1402, 1409, 1409, 1421, 1424, 1453, 1482, 1486, 1488, 1492, 1493, 1496, 1497, 1506, 1508, 1509, 1513, 1519, 1537, 1766, 2885, 2952, 2976, 2990, 3009, 3012, 3020, 3022, 3024, 3029, 3034, 3038, 3048, 3048, 3055, 3075, 3083, 3090, 3091, 3098, 3103, 3108, 3114, 3129, 3132, 3133
Zero-point energy: 1019 kJ/mol
Entropy at 298.15 K (vibrations below 60 cm^-1 counted as 60): 568.0 J/(mol K)
Rotational constants (GHz): 0.633, 0.330, 0.275

CCOCC(C)(C)[C@H]1C[C@]2(C=O)CCCC[C@@H]12, C15H26O2:

Vibrational wavenumbers, cm⁻¹: 62, 75, 101, 118, 124, 138, 151, 162, 187, 214, 230, 256, 261, 273, 277, 299, 312, 324, 329, 345, 398, 409, 444, 462, 479, 516, 526, 567, 591, 703, 741, 759, 816, 826, 840, 863, 872, 900, 911, 934, 946, 949, 957, 979, 987, 998, 1021, 1049, 1064, 1070, 1079, 1092, 1120, 1130, 1153, 1158, 1167, 1187, 1191, 1196, 1213, 1224, 1239, 1256, 1270, 1279, 1292, 1307, 1313, 1332, 1334, 1353, 1359, 1373, 1381, 1385, 1398, 1402, 1411, 1422, 1428, 1442, 1461, 1481, 1490, 1492, 1493, 1494, 1498, 1506, 1507, 1509, 1518, 1518, 1523, 1538, 1748, 2967, 2976, 2983, 2994, 3020, 3025, 3026, 3028, 3029, 3035, 3035, 3041, 3046, 3047, 3067, 3070, 3072, 3085, 3096, 3103, 3107, 3115, 3124, 3129, 3129, 3130
Zero-point energy: 1023 kJ/mol
Entropy at 298.15 K (vibrations below 60 cm^-1 counted as 60): 546.6 J/(mol K)
Rotational constants (GHz): 0.578, 0.438, 0.362